## Enthalpies of homolysis, computed (gas phase, 298.15 K, machine-learned potential, ±2 kJ/mol)

### CC#Cc1cncs1

bond: radicals formed; enthalpy of homolysis (kJ/mol)
C-C: [CH3] + [C]#Cc1cncs1; 510.2
C-C: [C]#CC + [c]1cncs1; 606.7
C-H: [CH2]C#Cc1cncs1 + [H]; 368.0
C-H: CC#Cc1[c]ncs1 + [H]; 481.9
C-H: CC#Cc1cn[c]s1 + [H]; 463.8

### NCc1ccc2nc[nH]c2c1

C-N: [NH2] + [CH2]c1ccc2nc[nH]c2c1; 305.3
C-C: [CH2]N + [c]1ccc2nc[nH]c2c1; 400.3
N-H: [NH]Cc1ccc2nc[nH]c2c1 + [H]; 417.0
C-H: N[CH]c1ccc2nc[nH]c2c1 + [H]; 336.6
C-H: NCc1[c]cc2nc[nH]c2c1 + [H]; 472.2
C-H: NCc1c[c]c2nc[nH]c2c1 + [H]; 478.5
C-H: NCc1ccc2n[c][nH]c2c1 + [H]; 483.5
N-H: NCc1ccc2c(c1)[N]C=N2 + [H]; 414.1
C-H: NCc1[c]c2[nH]cnc2cc1 + [H]; 475.0

### COC(=O)c1n[nH]c(NC(=O)c2cc(CCO)cnc2Cl)c1OC

C-O: [CH3] + COc1c(C([O])=O)n[nH]c1NC(=O)c1cc(CCO)cnc1Cl; 368.1
C-O: C[O] + COc1c([C]=O)n[nH]c1NC(=O)c1cc(CCO)cnc1Cl; 415.6
C-C: CO[C]=O + COc1[c]n[nH]c1NC(=O)c1cc(CCO)cnc1Cl; 462.4
C-N: COC(=O)c1n[nH][c]c1OC + [NH]C(=O)c1cc(CCO)cnc1Cl; 507.6
C-N: COC(=O)c1n[nH]c([NH])c1OC + O=[C]c1cc(CCO)cnc1Cl; 332.6
C-C: COC(=O)c1n[nH]c(N[C]=O)c1OC + OCCc1c[c]c(Cl)nc1; 434.5
C-C: COC(=O)c1n[nH]c(NC(=O)c2c[c]cnc2Cl)c1OC + [CH2]CO; 443.1
C-C: [CH2]c1cnc(Cl)c(C(=O)Nc2[nH]nc(C(=O)OC)c2OC)c1 + [CH2]O; 316.6
C-O: [CH2]Cc1cnc(Cl)c(C(=O)Nc2[nH]nc(C(=O)OC)c2OC)c1 + [OH]; 397.0
C-Cl: COC(=O)c1n[nH]c(NC(=O)c2[c]ncc(CCO)c2)c1OC + [Cl]; 370.0
C-O: COC(=O)c1[c]c(NC(=O)c2cc(CCO)cnc2Cl)[nH]n1 + C[O]; 440.6
C-O: COC(=O)c1n[nH]c(NC(=O)c2cc(CCO)cnc2Cl)c1[O] + [CH3]; 240.0
C-H: [CH2]OC(=O)c1n[nH]c(NC(=O)c2cc(CCO)cnc2Cl)c1OC + [H]; 415.1
N-H: COC(=O)C1=N[N]C(NC(=O)c2cc(CCO)cnc2Cl)=C1OC + [H]; 419.5
N-H: COC(=O)c1n[nH]c([N]C(=O)c2cc(CCO)cnc2Cl)c1OC + [H]; 379.9
C-H: COC(=O)c1n[nH]c(NC(=O)c2[c]c(CCO)cnc2Cl)c1OC + [H]; 479.3
C-H: COC(=O)c1n[nH]c(NC(=O)c2cc([CH]CO)cnc2Cl)c1OC + [H]; 377.2
C-H: COC(=O)c1n[nH]c(NC(=O)c2cc(C[CH]O)cnc2Cl)c1OC + [H]; 399.0
O-H: COC(=O)c1n[nH]c(NC(=O)c2cc(CC[O])cnc2Cl)c1OC + [H]; 442.3
C-H: COC(=O)c1n[nH]c(NC(=O)c2cc(CCO)[c]nc2Cl)c1OC + [H]; 453.5
C-H: [CH2]Oc1c(C(=O)OC)n[nH]c1NC(=O)c1cc(CCO)cnc1Cl + [H]; 413.5

### CCC1CCCC(C#N)C(NO)SC1

C-C: [CH3] + [CH2]C1CCCC(C#N)C(NO)SC1; 376.0
C-C: [CH2]C + N#CC1CCC[CH]CSC1NO; 354.8
C-C: CCC1CCC[CH]C(NO)SC1 + [C]#N; 483.1
C-N: CCC1CCCC(C#N)[CH]SC1 + [NH]O; 264.0
N-O: CCC1CCCC(C#N)C([NH])SC1 + [OH]; 262.8
C-H: [CH2]CC1CCCC(C#N)C(NO)SC1 + [H]; 427.9
C-H: C[CH]C1CCCC(C#N)C(NO)SC1 + [H]; 416.7
C-H: CC[C]1CCCC(C#N)C(NO)SC1 + [H]; 396.4
C-H: CCC1[CH]CCC(C#N)C(NO)SC1 + [H]; 402.4
C-H: CCC1C[CH]CC(C#N)C(NO)SC1 + [H]; 396.9
C-H: CCC1CC[CH]C(C#N)C(NO)SC1 + [H]; 405.8
C-H: CCC1CCC[C](C#N)C(NO)SC1 + [H]; 376.0
C-H: CCC1CCCC(C#N)[C](NO)SC1 + [H]; 378.3
N-H: CCC1CCCC(C#N)C([N]O)SC1 + [H]; 343.4
O-H: CCC1CCCC(C#N)C(N[O])SC1 + [H]; 319.6
C-H: CCC1[CH]SC(NO)C(C#N)CCC1 + [H]; 390.5

### CS(=O)(=O)CC=CC(=O)O

C-S: [CH3] + O=C(O)C=CC[S](=O)=O; 307.5
C-S: C[S](=O)=O + [CH2]C=CC(=O)O; 230.7
C-C: [CH2]S(C)(=O)=O + [CH]=CC(=O)O; 441.9
C-C: [CH]=CCS(C)(=O)=O + O=[C]O; 438.4
C-O: CS(=O)(=O)CC=C[C]=O + [OH]; 459.0
C-H: [CH2]S(=O)(=O)CC=CC(=O)O + [H]; 436.6
C-H: CS(=O)(=O)[CH]C=CC(=O)O + [H]; 365.8
C-H: CS(=O)(=O)C[C]=CC(=O)O + [H]; 460.1
C-H: CS(=O)(=O)CC=[C]C(=O)O + [H]; 468.9
O-H: CS(=O)(=O)CC=CC([O])=O + [H]; 464.0

### N#CCc1[nH]nc(C(F)(F)F)c1Cl

C-C: [C]#N + [CH2]c1[nH]nc(C(F)(F)F)c1Cl; 441.3
C-C: [CH2]C#N + FC(F)(F)c1n[nH][c]c1Cl; 436.0
C-C: N#CCc1[nH]n[c]c1Cl + F[C](F)F; 473.5
C-F: N#CCc1[nH]nc([C](F)F)c1Cl + [F]; 506.9
C-Cl: N#CCc1[c]c(C(F)(F)F)n[nH]1 + [Cl]; 425.0
C-H: N#C[CH]c1[nH]nc(C(F)(F)F)c1Cl + [H]; 345.7
N-H: N#CCC1=C(Cl)C(C(F)(F)F)=N[N]1 + [H]; 452.2

### O=Cc1ccc(O)nc1

C-C: [CH]=O + Oc1cc[c]cn1; 423.9
C-O: O=Cc1cc[c]nc1 + [OH]; 487.4
C-H: O=[C]c1ccc(O)nc1 + [H]; 380.8
C-H: O=Cc1[c]cc(O)nc1 + [H]; 476.8
C-H: O=Cc1c[c]c(O)nc1 + [H]; 481.6
O-H: [O]c1ccc(C=O)cn1 + [H]; 414.1
C-H: O=Cc1[c]nc(O)cc1 + [H]; 454.9

### OCCc1ncnc2c1CCC2

C-O: [OH] + [CH2]Cc1ncnc2c1CCC2; 407.6
C-C: [CH2]O + [CH2]c1ncnc2c1CCC2; 331.1
C-C: [CH2]CO + [c]1ncnc2c1CCC2; 429.1
O-H: [O]CCc1ncnc2c1CCC2 + [H]; 448.0
C-H: O[CH]Cc1ncnc2c1CCC2 + [H]; 393.3
C-H: OC[CH]c1ncnc2c1CCC2 + [H]; 377.0
C-H: OCCc1n[c]nc2c1CCC2 + [H]; 455.7
C-H: OCCc1ncnc2c1[CH]CC2 + [H]; 365.0
C-H: OCCc1ncnc2c1C[CH]C2 + [H]; 406.2
C-H: OCCc1ncnc2c1CC[CH]2 + [H]; 369.7